# Conformers of CCNC(=O)NCCc1ccccc1 (computed, isolated molecules, atoms numbered as in the SMILES, hydrogens last, ±0.1 kcal/mol)

conformer: shape | energy above the lowest (kcal/mol)
- 1: C1-C2-N3-C4 75°; C2-N3-C4-O5 13°; N3-C4-N6-C7 -165°; C4-N6-C7-C8 73°; N6-C7-C8-C9 58° | 0.00
- 2: C1-C2-N3-C4 -175°; C2-N3-C4-O5 12°; N3-C4-N6-C7 -16°; C4-N6-C7-C8 105°; N6-C7-C8-C9 -65° | 0.94
- 3: C1-C2-N3-C4 76°; C2-N3-C4-O5 11°; N3-C4-N6-C7 -168°; C4-N6-C7-C8 -172°; N6-C7-C8-C9 -60° | 1.19
- 4: C1-C2-N3-C4 172°; C2-N3-C4-O5 -11°; N3-C4-N6-C7 168°; C4-N6-C7-C8 171°; N6-C7-C8-C9 60° | 1.74
- 5: C1-C2-N3-C4 174°; C2-N3-C4-O5 -11°; N3-C4-N6-C7 169°; C4-N6-C7-C8 -74°; N6-C7-C8-C9 178° | 1.80